# Geometry (calculated, gas phase, Å, at the energy minimum)

## NNc1cccc2cc(S[C@H]3CC[C@@H]4SCC[C@@H]4C3)nnc12, C16H20N4S2

42
NNc1cccc2cc(S[C@H]3CC[C@@H]4SCC[C@@H]4C3)nnc12 C16H20N4S2
N 1.9579 -3.8760 -3.9420
N 1.9325 -2.8476 -2.9827
C 2.1245 -1.5641 -3.4381
C 2.7351 -1.2480 -4.6299
C 2.9609 0.1035 -4.9796
C 2.5824 1.1442 -4.1738
C 1.9308 0.8550 -2.9492
C 1.4803 1.8146 -2.0412
C 0.8517 1.3826 -0.8875
S 0.3257 2.5837 0.2829
C -0.4296 1.5605 1.5760
C -0.4686 2.3726 2.8655
C -1.0249 1.4983 3.9865
C -2.4276 0.9877 3.6632
S -2.9776 -0.2754 4.8596
C -2.7031 -1.6764 3.7133
C -1.9632 -1.1095 2.5067
C -2.5104 0.2994 2.2966
C -1.8305 1.1048 1.1885
N 0.6307 0.0758 -0.6112
N 1.0489 -0.8391 -1.4499
C 1.6937 -0.4935 -2.5821
H 1.0154 -4.1278 -4.2159
H 2.3994 -4.6843 -3.5292
H 1.2592 -2.9111 -2.2329
H 3.0463 -2.0441 -5.2874
H 3.4538 0.3123 -5.9194
H 2.7672 2.1720 -4.4521
H 1.6210 2.8707 -2.2314
H 0.2285 0.7014 1.7030
H -1.0993 3.2562 2.7253
H 0.5315 2.7235 3.1209
H -0.3594 0.6465 4.1419
H -1.0491 2.0470 4.9285
H -3.1351 1.8174 3.7090
H -2.1392 -2.4507 4.2271
H -3.6708 -2.0813 3.4229
H -0.8909 -1.0776 2.7032
H -2.1151 -1.7300 1.6232
H -3.5702 0.1998 2.0429
H -1.7865 0.5117 0.2748
H -2.4267 1.9958 0.9739

Rotational constants (GHz): 0.502, 0.108, 0.091

## Nc1ccc([C@H]2C(=O)OC[C@@H]2CF)cc1, C11H12FNO2

27
Nc1ccc([C@H]2C(=O)OC[C@@H]2CF)cc1 C11H12FNO2
N -2.5570 -3.4376 -1.3084
C -1.9174 -2.3138 -0.7823
C -1.0137 -2.4425 0.2757
C -0.3334 -1.3367 0.7604
C -0.5285 -0.0717 0.2058
C 0.2574 1.1141 0.6742
C 0.4496 1.2173 2.1813
O -0.3005 0.8917 3.0513
O 1.6637 1.7695 2.4424
C 2.3519 2.0707 1.2185
C 1.7005 1.1822 0.1673
C 1.8396 1.6712 -1.2508
F 1.2620 2.9293 -1.3774
C -1.4339 0.0517 -0.8446
C -2.1211 -1.0509 -1.3372
H -3.4236 -3.2378 -1.7793
H -2.6648 -4.1949 -0.6544
H -0.8509 -3.4145 0.7232
H 0.3417 -1.4603 1.5975
H -0.2528 2.0356 0.3761
H 3.4067 1.8633 1.3755
H 2.2151 3.1273 0.9876
H 2.1333 0.1790 0.2181
H 2.8852 1.7614 -1.5447
H 1.3253 1.0015 -1.9392
H -1.6131 1.0258 -1.2828
H -2.8212 -0.9310 -2.1539

Rotational constants (GHz): 1.039, 0.381, 0.310

## C(=N/[C@H]1CCC[C@H]2CS[C@@H]21)/C1CCCC1, C13H21NS

36
C(=N/[C@H]1CCC[C@H]2CS[C@@H]21)/C1CCCC1 C13H21NS
C 0.2034 -0.5523 -1.9225
N -0.4654 0.5142 -1.7366
C -0.4390 1.1670 -0.4361
C -0.7184 2.6672 -0.6390
C -0.8940 3.4673 0.6597
C -1.9562 2.8818 1.6046
C -1.5851 1.4266 1.7859
C -2.3907 0.3362 2.4982
S -1.6635 -0.9206 1.3472
C -1.5565 0.6902 0.4554
C 1.0691 -1.3390 -0.9867
C 0.6382 -2.8073 -0.9023
C 1.8470 -3.4911 -0.2606
C 3.0778 -2.7115 -0.7782
C 2.5155 -1.4612 -1.4847
H 0.1327 -0.9836 -2.9242
H 0.5176 1.0380 0.0821
H -1.6236 2.7399 -1.2465
H 0.0897 3.0971 -1.2325
H 0.0594 3.4981 1.1950
H -1.1408 4.4988 0.4061
H -2.9512 2.9674 1.1600
H -1.9652 3.4288 2.5489
H -0.5706 1.3760 2.1952
H -2.1840 0.1610 3.5496
H -3.4631 0.4135 2.3236
H -2.5052 0.8175 -0.0738
H 1.0556 -0.9170 0.0190
H 0.4771 -3.1865 -1.9157
H -0.2845 -2.9453 -0.3407
H 1.7757 -3.4014 0.8233
H 1.8955 -4.5528 -0.4949
H 3.7306 -2.4315 0.0468
H 3.6737 -3.3100 -1.4651
H 3.0992 -0.5619 -1.2936
H 2.4993 -1.6136 -2.5667

Rotational constants (GHz): 0.930, 0.329, 0.274

## CN(C)/C=C\CN, C5H12N2

19
CN(C)/C=C\CN C5H12N2
C 0.0507 -1.1754 1.3953
N 0.3266 0.2141 1.0577
C 1.0268 0.8821 2.1390
C 0.9644 0.3909 -0.1885
C 0.4040 0.1320 -1.3750
C -1.0104 -0.3045 -1.5804
N -1.5500 0.3433 -2.7788
H 0.9733 -1.7408 1.5865
H -0.4862 -1.6609 0.5863
H -0.5686 -1.2108 2.2908
H 2.0057 0.4264 2.3472
H 1.1763 1.9298 1.8888
H 0.4261 0.8296 3.0451
H 1.9830 0.7696 -0.1524
H 1.0000 0.2716 -2.2671
H -1.0541 -1.3839 -1.7496
H -1.5799 -0.0941 -0.6687
H -1.5888 1.3440 -2.6332
H -2.4992 0.0369 -2.9430

Rotational constants (GHz): 5.768, 1.307, 1.197